# Calculated conformers (isolated molecules, atoms numbered as in the SMILES, hydrogens last, ±0.4 kJ/mol)

## C=C(C)/C=C\[C@@H]1C[C@@H]1C#N

| conformer | shape | relative energy (kJ/mol) |
| --- | --- | --- |
| 1 | C1-C2-C4-C5 45°; C4-C5-C6-C7 -132° | 0.00 |
| 2 | C1-C2-C4-C5 180°; C4-C5-C6-C7 -144° | 1.45 |
| 3 | C1-C2-C4-C5 43°; C4-C5-C6-C7 130° | 4.53 |

## C=CC[C@@H](CC=O)C1CCC1

| conformer | shape | relative energy (kJ/mol) |
| --- | --- | --- |
| 1 | C1-C2-C3-C4 116°; C2-C3-C4-C5 -59°; C3-C4-C5-C6 -66°; C4-C5-C6-O7 -6°; C3-C4-C8-C9 167° | 0.00 |
| 2 | C1-C2-C3-C4 -120°; C2-C3-C4-C5 65°; C3-C4-C5-C6 -155°; C4-C5-C6-O7 13°; C3-C4-C8-C9 64° | 1.52 |
| 3 | C1-C2-C3-C4 125°; C2-C3-C4-C5 170°; C3-C4-C5-C6 -72°; C4-C5-C6-O7 -6°; C3-C4-C8-C9 177° | 3.08 |
| 4 | C1-C2-C3-C4 10°; C2-C3-C4-C5 69°; C3-C4-C5-C6 -149°; C4-C5-C6-O7 13°; C3-C4-C8-C9 172° | 4.60 |
| 5 | C1-C2-C3-C4 126°; C2-C3-C4-C5 169°; C3-C4-C5-C6 65°; C4-C5-C6-O7 -1°; C3-C4-C8-C9 75° | 7.31 |

## C[C@@H](CS)CCN

| conformer | shape | relative energy (kJ/mol) |
| --- | --- | --- |
| 1 | C1-C2-C3-S4 64°; C2-C3-S4-H14 73°; C1-C2-C5-C6 -180°; C2-C5-C6-N7 -55°; C5-C6-N7-H19 180° | 0.00 |
| 2 | C1-C2-C3-S4 -65°; C2-C3-S4-H14 74°; C1-C2-C5-C6 59°; C2-C5-C6-N7 60°; C5-C6-N7-H19 172° | 2.49 |
| 3 | C1-C2-C3-S4 70°; C2-C3-S4-H14 -69°; C1-C2-C5-C6 178°; C2-C5-C6-N7 -173°; C5-C6-N7-H19 -179° | 2.61 |
| 4 | C1-C2-C3-S4 65°; C2-C3-S4-H14 75°; C1-C2-C5-C6 177°; C2-C5-C6-N7 -176°; C5-C6-N7-H19 57° | 2.67 |
| 5 | C1-C2-C3-S4 -172°; C2-C3-S4-H14 67°; C1-C2-C5-C6 65°; C2-C5-C6-N7 176°; C5-C6-N7-H19 60° | 2.85 |

## CCC/C=C/c1cccc(-c2ccccc2)c1

| conformer | shape | relative energy (kJ/mol) |
| --- | --- | --- |
| 1 | C1-C2-C3-C4 178°; C2-C3-C4-C5 118°; C4-C5-C6-C7 168°; C9-C10-C11-C12 -39° | 0.00 |
| 2 | C1-C2-C3-C4 -66°; C2-C3-C4-C5 116°; C4-C5-C6-C7 161°; C9-C10-C11-C12 38° | 0.15 |
| 3 | C1-C2-C3-C4 -67°; C2-C3-C4-C5 116°; C4-C5-C6-C7 160°; C9-C10-C11-C12 140° | 0.21 |
| 4 | C1-C2-C3-C4 177°; C2-C3-C4-C5 116°; C4-C5-C6-C7 161°; C9-C10-C11-C12 -142° | 0.26 |
| 5 | C1-C2-C3-C4 -65°; C2-C3-C4-C5 120°; C4-C5-C6-C7 -158°; C9-C10-C11-C12 39° | 0.30 |

## CCC/C=C\c1cccc(-c2ccccc2)c1

| conformer | shape | relative energy (kJ/mol) |
| --- | --- | --- |
| 1 | C1-C2-C3-C4 -180°; C2-C3-C4-C5 107°; C4-C5-C6-C7 141°; C9-C10-C11-C12 141° | 0.00 |
| 2 | C1-C2-C3-C4 65°; C2-C3-C4-C5 -128°; C4-C5-C6-C7 136°; C9-C10-C11-C12 -39° | 1.79 |
| 3 | C1-C2-C3-C4 -65°; C2-C3-C4-C5 133°; C4-C5-C6-C7 42°; C9-C10-C11-C12 39° | 2.05 |
| 4 | C1-C2-C3-C4 68°; C2-C3-C4-C5 -123°; C4-C5-C6-C7 136°; C9-C10-C11-C12 139° | 2.07 |
| 5 | C1-C2-C3-C4 63°; C2-C3-C4-C5 102°; C4-C5-C6-C7 149°; C9-C10-C11-C12 144° | 3.46 |

## COc1ncn(CN)c1N

| conformer | shape | relative energy (kJ/mol) |
| --- | --- | --- |
| 1 | C1-O2-C3-N4 -1°; C5-N6-C7-N8 -109°; N6-C7-N8-H17 -62°; N6-C9-N10-H19 110° | 0.00 |
| 2 | C1-O2-C3-N4 -4°; C5-N6-C7-N8 106°; N6-C7-N8-H17 -56°; N6-C9-N10-H19 -108° | 0.05 |
| 3 | C1-O2-C3-N4 1°; C5-N6-C7-N8 111°; N6-C7-N8-H17 -73°; N6-C9-N10-H19 71° | 8.91 |